Conformers of CC(=O)Nc1cccc(NC(=O)Nc2cscn2)c1C (calculated, isolated molecules, atoms numbered as in the SMILES, hydrogens last, from a machine-learned potential, ±0.1 kcal/mol)

conformer: shape | ΔE (kcal/mol)
- 1: C1-C2-N4-C5 -178°; C2-N4-C5-C6 -12°; C8-C9-N10-C11 -109°; C9-N10-C11-O12 173°; N10-C11-N13-C14 -174° | 0.00
- 2: C1-C2-N4-C5 174°; C2-N4-C5-C6 -120°; C8-C9-N10-C11 -10°; C9-N10-C11-O12 -2°; N10-C11-N13-C14 -4°; hydrogen bond N10-H···N18 1.90 Å | 0.57
- 3: C1-C2-N4-C5 178°; C2-N4-C5-C6 17°; C8-C9-N10-C11 120°; C9-N10-C11-O12 11°; N10-C11-N13-C14 9°; hydrogen bond N10-H···N18 1.93 Å | 1.02
- 4: C1-C2-N4-C5 -177°; C2-N4-C5-C6 -17°; C8-C9-N10-C11 -118°; C9-N10-C11-O12 -10°; N10-C11-N13-C14 179° | 1.34
- 5: C1-C2-N4-C5 177°; C2-N4-C5-C6 -23°; C8-C9-N10-C11 17°; C9-N10-C11-O12 0°; N10-C11-N13-C14 -2°; hydrogen bond N10-H···N18 1.90 Å | 1.78